## Calculated electron affinities of radicals (isolated molecules, 298.15 K, ±0.5 kcal/mol)

{"radical": "CN(C)CN(Cc1ccnnc1)C1CCC[N]1", "anion": "CN(C)CN(Cc1ccnnc1)C1CCC[N-]1", "electron_affinity_kcal_per_mol": 32.5}
{"radical": "COC(=O)CC=N[CH]C(C)=O", "anion": "COC(=O)CC=N[CH-]C(C)=O", "electron_affinity_kcal_per_mol": 46.1}
{"radical": "[CH2]C(=O)CN=CCC(=O)OC", "anion": "[CH2-]C(=O)CN=CCC(=O)OC", "electron_affinity_kcal_per_mol": 49.3}
{"radical": "COC(=O)[CH]C=NCC(C)=O", "anion": "COC(=O)[CH-]C=NCC(C)=O", "electron_affinity_kcal_per_mol": 58.8}